**Bond lengths and angles, calculated (isolated molecules, atoms numbered as in the SMILES, hydrogens last)**

NC(=O)[C@@H](C(=O)O)N(CCl)[C@@H]1CC[C@@H]([N+](=O)[O-])S1

bond: length (Å)
- N1-C2: 1.334
- C2=O3: 1.229
- C2-C4: 1.532
- C4-C5: 1.546
- C5=O6: 1.202
- C5-O7: 1.322
- C4-N8: 1.437
- N8-C9: 1.423
- C9-Cl10: 1.818
- N8-C11: 1.445
- C11-C12: 1.525
- C12-C13: 1.519
- C13-C14: 1.533
- C14-N15: 1.516
- N15=O16: 1.221
- N15-O17: 1.218
- C14-S18: 1.803
- S18-C11: 1.835
- N1-H19: 1.004
- N1-H20: 1.006
- C4-H21: 1.095
- O7-H22: 0.988
- C9-H23: 1.084
- C9-H24: 1.086
- C11-H25: 1.090
- C12-H26: 1.089
- C12-H27: 1.090
- C13-H28: 1.088
- C13-H29: 1.089
- C14-H30: 1.084

angle: value (degrees)
- N1-C2-O3: 123.7
- N1-C2-C4: 116.2
- O3-C2-C4: 120.1
- C2-C4-C5: 112.6
- C2-C4-N8: 113.5
- C5-C4-N8: 113.4
- C4-C5-O6: 120.6
- C4-C5-O7: 116.1
- O6-C5-O7: 123.3
- C4-N8-C9: 117.5
- C4-N8-C11: 118.7
- C9-N8-C11: 115.1
- N8-C9-Cl10: 110.9
- N8-C11-C12: 118.3

NC(=O)[C@@H](C(=O)O)N(CCl)[C@@H]1CC[C@H]([N+](=O)[O-])S1

bond: length (Å)
- N1-C2: 1.335
- C2=O3: 1.229
- C2-C4: 1.530
- C4-C5: 1.545
- C5=O6: 1.203
- C5-O7: 1.321
- C4-N8: 1.438
- N8-C9: 1.418
- C9-Cl10: 1.827
- N8-C11: 1.444
- C11-C12: 1.531
- C12-C13: 1.520
- C13-C14: 1.530
- C14-N15: 1.523
- N15=O16: 1.219
- N15-O17: 1.220
- C14-S18: 1.784
- S18-C11: 1.846
- N1-H19: 1.004
- N1-H20: 1.006
- C4-H21: 1.096
- O7-H22: 0.987
- C9-H23: 1.086
- C9-H24: 1.084
- C11-H25: 1.089
- C12-H26: 1.087
- C12-H27: 1.089
- C13-H28: 1.089
- C13-H29: 1.090
- C14-H30: 1.084

angle: value (degrees)
- N1-C2-O3: 123.5
- N1-C2-C4: 116.3
- O3-C2-C4: 120.2
- C2-C4-C5: 112.4
- C2-C4-N8: 113.8
- C5-C4-N8: 112.9
- C4-C5-O6: 120.7
- C4-C5-O7: 116.1
- O6-C5-O7: 123.2
- C4-N8-C9: 118.1
- C4-N8-C11: 118.6
- C9-N8-C11: 115.7
- N8-C9-Cl10: 110.8
- N8-C11-C12: 117.5

NC(=O)[C@@H](C(=O)c1cnc[nH]1)[N@]1[C@@H]2CN[C@@]21C(F)F

bond: length (Å)
- N1-C2: 1.338
- C2=O3: 1.225
- C2-C4: 1.529
- C4-C5: 1.543
- C5=O6: 1.215
- C5-C7: 1.455
- C7:C8: 1.381
- C8:N9: 1.360
- N9:C10: 1.324
- C10:N11: 1.346
- C4-N12: 1.451
- N12-C13: 1.455
- C13-C14: 1.530
- C14-N15: 1.503
- N15-C16: 1.460
- C16-C17: 1.485
- C17-F18: 1.357
- C17-F19: 1.359
- N11:C7: 1.379
- C16-N12: 1.447
- C16-C13: 1.494
- N1-H20: 1.004
- N1-H21: 1.003
- C4-H22: 1.095
- C8-H23: 1.076
- C10-H24: 1.076
- N11-H25: 1.018
- C13-H26: 1.078
- C14-H27: 1.087
- C14-H28: 1.089
- N15-H29: 1.012
- C17-H30: 1.088

angle: value (degrees)
- N1-C2-O3: 123.7
- N1-C2-C4: 115.0
- O3-C2-C4: 121.3
- C2-C4-C5: 110.9
- C2-C4-N12: 110.2
- C5-C4-N12: 109.7
- C4-C5-O6: 120.1
- C4-C5-C7: 118.0
- O6-C5-C7: 121.7
- C5-C7-C8: 129.2
- C5-C7-N11: 125.6
- C8-C7-N11: 105.1
- C7-C8-N9: 110.6
- C8-N9-C10: 104.9

NC(=O)[C@@H](C=O)OC(=O)N1CC[C@H](C(F)F)CC[C@@H](N)C1

bond: length (Å)
- N1-C2: 1.348
- C2=O3: 1.215
- C2-C4: 1.520
- C4-C5: 1.524
- C5=O6: 1.202
- C4-O7: 1.412
- O7-C8: 1.371
- C8=O9: 1.211
- C8-N10: 1.347
- N10-C11: 1.457
- C11-C12: 1.521
- C12-C13: 1.530
- C13-C14: 1.511
- C14-F15: 1.362
- C14-F16: 1.362
- C13-C17: 1.539
- C17-C18: 1.535
- C18-C19: 1.526
- C19-N20: 1.460
- C19-C21: 1.528
- C21-N10: 1.454
- N1-H22: 1.002
- N1-H23: 1.003
- C4-H24: 1.092
- C5-H25: 1.098
- C11-H26: 1.093
- C11-H27: 1.086
- C12-H28: 1.090
- C12-H29: 1.090
- C13-H30: 1.093
- C14-H31: 1.091
- C17-H32: 1.093
- C17-H33: 1.089
- C18-H34: 1.092
- C18-H35: 1.093
- C19-H36: 1.099
- N20-H37: 1.012
- N20-H38: 1.011
- C21-H39: 1.090
- C21-H40: 1.090

angle: value (degrees)
- N1-C2-O3: 124.8
- N1-C2-C4: 116.0
- O3-C2-C4: 119.3
- C2-C4-C5: 109.2
- C2-C4-O7: 111.1
- C5-C4-O7: 110.1
- C4-C5-O6: 121.9
- C4-O7-C8: 113.7
- O7-C8-O9: 122.3
- O7-C8-N10: 111.2
- O9-C8-N10: 126.4
- C8-N10-C11: 118.2
- C8-N10-C21: 122.8
- C11-N10-C21: 118.4